# Calculated geometry and vibrations (isolated molecules, Å, at the energy minimum)

## CP(C)[C@@]1(C(N)=O)NC[C@@H]2[C@H](O)S[C@@]2(C=O)S1, C9H15N2O3PS2

Vibrational wavenumbers, cm⁻¹: 54, 69, 84, 105, 131, 135, 148, 172, 197, 202, 216, 220, 230, 248, 265, 281, 290, 302, 326, 338, 350, 356, 386, 402, 420, 471, 508, 561, 582, 607, 623, 655, 682, 693, 711, 730, 744, 770, 821, 835, 863, 876, 915, 929, 938, 960, 972, 1003, 1024, 1057, 1108, 1126, 1128, 1167, 1213, 1246, 1268, 1278, 1317, 1334, 1341, 1348, 1360, 1405, 1415, 1464, 1465, 1475, 1480, 1489, 1505, 1508, 1595, 1731, 1754, 3026, 3030, 3035, 3040, 3072, 3116, 3122, 3127, 3132, 3134, 3138, 3530, 3589, 3651, 3732
Zero-point energy: 648.7 kJ/mol
Entropy at 298.15 K (vibrations below 60 cm^-1 counted as 60): 568.3 J/(mol K)
Rotational constants (GHz): 0.658, 0.281, 0.261

32
CP(C)[C@@]1(C(N)=O)NC[C@@H]2[C@H](O)S[C@@]2(C=O)S1
H -3.06 -2.47 -2.37
S 0.64 -0.13 3.56
H -2.97 1.52 -1.30
C -2.30 -2.20 -1.65
C 0.56 -0.31 1.73
H 1.25 0.57 -2.53
H -2.70 -2.32 -0.64
H 1.68 -2.19 1.49
C -0.36 -0.26 -0.77
O 1.02 -2.23 -1.11
H -1.45 -2.88 -1.77
H -4.04 0.19 -1.72
C 0.81 -1.06 -1.38
H -0.91 1.68 -0.60
C 0.62 1.20 1.56
C 1.38 1.49 2.87
C -3.12 0.45 -1.19
C 0.99 1.64 0.16
O 2.75 1.59 2.84
S -0.85 -1.00 0.87
H 1.02 2.73 0.07
P -1.77 -0.49 -2.02
O 2.89 -0.61 1.17
C 1.82 -1.10 1.43
H 3.08 0.91 2.23
N 1.54 -0.36 -2.27
H 1.00 2.34 3.44
H 1.95 1.24 -0.15
H -3.22 0.19 -0.14
H -0.40 1.54 1.76
H 2.23 -0.85 -2.81
N -0.06 1.16 -0.77

## CP(C)[C@@]1(C(N)=O)NC[C@H]2[C@@H](O)S[C@@]2(C=O)S1, C9H15N2O3PS2

Vibrational wavenumbers, cm⁻¹: 36, 46, 65, 77, 83, 129, 139, 154, 178, 188, 202, 205, 219, 257, 262, 266, 282, 302, 316, 325, 354, 362, 376, 404, 453, 474, 502, 527, 567, 601, 648, 666, 682, 691, 695, 730, 743, 786, 814, 838, 853, 875, 907, 926, 952, 971, 994, 1005, 1016, 1056, 1098, 1115, 1139, 1170, 1192, 1237, 1265, 1316, 1320, 1333, 1340, 1349, 1366, 1392, 1404, 1458, 1461, 1468, 1476, 1494, 1500, 1510, 1609, 1746, 1763, 2947, 3033, 3037, 3037, 3082, 3093, 3114, 3123, 3124, 3139, 3146, 3508, 3586, 3590, 3730
Zero-point energy: 646.1 kJ/mol
Entropy at 298.15 K (vibrations below 60 cm^-1 counted as 60): 582.9 J/(mol K)
Rotational constants (GHz): 0.558, 0.324, 0.267

32
CP(C)[C@@]1(C(N)=O)NC[C@H]2[C@@H](O)S[C@@]2(C=O)S1
H -3.19 2.19 -1.36
C 0.65 -2.78 1.74
C 1.09 -0.25 2.02
C -2.36 1.74 -0.80
H -0.52 1.52 1.63
H -1.63 2.52 -0.58
N 0.42 0.92 -0.05
H -0.09 -3.59 1.85
S -0.71 -1.01 3.45
H -2.76 1.34 0.13
H 2.08 1.40 1.10
O -0.42 1.62 2.60
H 1.96 -0.70 2.50
P -1.68 0.39 -1.83
C -0.24 -0.18 -0.72
H 1.02 -2.74 -2.53
C 1.56 0.50 0.78
H -0.17 0.73 -3.71
H 0.84 0.84 3.95
H -0.32 -2.69 -1.42
O 1.67 -0.36 -2.14
C 0.29 0.53 3.07
H -1.52 1.86 -3.70
C -0.77 1.37 -3.08
H 2.26 -0.12 0.22
C 0.73 -0.94 -1.64
N 0.42 -2.23 -1.92
S -1.14 -1.19 0.49
H -0.13 2.14 -2.65
C 0.08 -1.39 1.84
O 1.81 -3.00 1.53
H 0.78 1.54 -0.76

## CP(C)C1([C@@H](O)c2cccnn2)CCCC1, C12H19N2OP

Vibrational wavenumbers, cm⁻¹: 44, 68, 77, 107, 121, 166, 178, 203, 212, 229, 234, 246, 273, 295, 316, 338, 351, 369, 377, 411, 464, 539, 548, 625, 640, 677, 691, 720, 731, 770, 798, 832, 840, 844, 872, 873, 891, 907, 929, 959, 962, 971, 973, 1011, 1030, 1041, 1061, 1068, 1087, 1097, 1115, 1116, 1178, 1202, 1206, 1216, 1254, 1264, 1275, 1300, 1316, 1324, 1331, 1342, 1355, 1357, 1366, 1432, 1445, 1465, 1466, 1476, 1477, 1480, 1493, 1499, 1504, 1518, 1602, 1627, 3029, 3036, 3044, 3046, 3047, 3050, 3057, 3088, 3098, 3102, 3112, 3114, 3115, 3137, 3141, 3194, 3204, 3216, 3746
Zero-point energy: 781.4 kJ/mol
Entropy at 298.15 K (vibrations below 60 cm^-1 counted as 60): 524.3 J/(mol K)
Rotational constants (GHz): 0.805, 0.389, 0.319

35
CP(C)C1([C@@H](O)c2cccnn2)CCCC1
H 2.65 -2.96 1.29
C 0.29 -0.74 0.21
C -2.81 0.84 0.01
C -2.81 3.16 0.44
H -3.19 -0.07 -0.44
H -0.77 1.79 -1.51
C 2.27 -2.12 0.70
H -0.37 0.40 2.73
P -0.26 -0.62 -1.57
H 2.14 -0.72 -2.18
H -0.16 1.26 -3.07
H -4.27 2.19 -0.81
H 0.97 1.53 -1.73
H 2.10 -0.84 2.43
C -0.94 -0.48 1.13
H 3.47 -0.41 1.39
C -0.03 1.16 -1.99
H -1.63 -1.31 0.97
C 0.76 -2.20 0.49
C 1.22 -1.25 -2.46
H 2.80 -2.11 -0.25
O -0.57 -0.51 2.49
N -1.75 3.07 1.23
H 1.20 1.04 1.13
C -1.68 0.80 0.83
H 1.35 -2.31 -2.30
C -3.39 2.07 -0.19
C 2.44 -0.77 1.40
H 2.03 0.47 -0.30
H 1.05 -1.09 -3.53
H 0.29 -2.55 1.41
H -3.20 4.16 0.31
H 0.47 -2.89 -0.30
N -1.20 1.88 1.44
C 1.50 0.14 0.60

## CP(C)[C@@]1([C@H](O)c2nnon2)[C@@H]2CC[C@@H](C#N)C[C@@H]2N1C(F)F, C13H18F2N5O2P

Vibrational wavenumbers, cm⁻¹: 23, 56, 64, 68, 69, 72, 88, 106, 113, 121, 138, 172, 185, 200, 203, 211, 225, 247, 251, 266, 291, 299, 314, 324, 355, 369, 410, 433, 466, 491, 511, 546, 571, 593, 606, 667, 682, 687, 701, 728, 730, 767, 789, 793, 830, 836, 849, 867, 886, 899, 924, 949, 953, 969, 977, 997, 1010, 1048, 1058, 1065, 1072, 1097, 1115, 1122, 1132, 1152, 1158, 1170, 1186, 1230, 1238, 1259, 1264, 1270, 1294, 1314, 1325, 1335, 1340, 1346, 1349, 1364, 1377, 1380, 1386, 1404, 1410, 1411, 1423, 1462, 1476, 1480, 1484, 1490, 1495, 1501, 1522, 1602, 2286, 3036, 3039, 3043, 3043, 3060, 3061, 3067, 3073, 3081, 3096, 3110, 3119, 3121, 3124, 3139, 3142, 3148, 3714
Zero-point energy: 837.7 kJ/mol
Entropy at 298.15 K (vibrations below 60 cm^-1 counted as 60): 657.1 J/(mol K)
Rotational constants (GHz): 0.334, 0.206, 0.169

41
CP(C)[C@@]1([C@H](O)c2nnon2)[C@@H]2CC[C@@H](C#N)C[C@@H]2N1C(F)F
H -3.01 -0.98 2.03
H -4.24 0.06 1.28
C -3.18 -0.01 1.55
C 0.64 1.55 -0.51
H 2.11 3.13 -0.73
N 1.07 2.36 -4.01
H 1.41 0.04 2.13
H -0.82 -0.67 2.51
F 0.30 3.45 1.61
N 0.06 -3.10 0.33
C 2.58 1.47 -2.05
C 2.57 -0.09 -2.04
C -0.42 0.03 0.54
H -0.16 -0.16 -1.68
H -2.62 -2.23 -0.13
H 2.32 -0.57 0.05
C 2.06 2.05 -0.73
N -1.30 -3.09 2.07
C -2.58 -1.39 -0.81
P -2.22 0.22 0.01
O 1.19 -0.90 2.13
H -2.97 0.78 2.26
H -3.55 -1.28 -1.29
H 2.70 1.69 0.08
H -0.08 2.17 -1.06
C 1.77 -0.68 -0.88
F -0.82 1.98 2.77
C -0.47 -2.37 1.38
N 0.22 1.34 0.89
H -1.85 -1.59 -1.60
O -1.32 -4.29 1.45
C -0.51 2.37 1.52
C -0.15 -0.95 1.69
H 3.59 1.83 -2.23
C 0.43 0.04 -0.78
C 1.75 1.98 -3.16
H 3.60 -0.44 -1.97
H -1.43 2.68 1.02
H 1.62 -1.74 -1.03
H 2.18 -0.45 -2.99
N -0.45 -4.24 0.37